# Bond dissociation enthalpies (calculated, gas phase, 298.15 K, machine-learned potential, ±2 kJ/mol)

## NC(=O)C(Br)CBr

{"bond": "N-H", "radicals_formed": "[NH]C(=O)C(Br)CBr + [H]", "bond_dissociation_enthalpy_kj_per_mol": 474.0}
{"bond": "C-N", "radicals_formed": "[NH2] + O=[C]C(Br)CBr", "bond_dissociation_enthalpy_kj_per_mol": 422.6}
{"bond": "C-H", "radicals_formed": "NC(=O)C(Br)[CH]Br + [H]", "bond_dissociation_enthalpy_kj_per_mol": 407.8}
{"bond": "C-H", "radicals_formed": "NC(=O)[C](Br)CBr + [H]", "bond_dissociation_enthalpy_kj_per_mol": 376.7}
{"bond": "C-C", "radicals_formed": "NC(=O)[CH]Br + [CH2]Br", "bond_dissociation_enthalpy_kj_per_mol": 345.6}
{"bond": "C-C", "radicals_formed": "N[C]=O + Br[CH]CBr", "bond_dissociation_enthalpy_kj_per_mol": 343.4}
{"bond": "C-Br", "radicals_formed": "[CH2]C(Br)C(N)=O + [Br]", "bond_dissociation_enthalpy_kj_per_mol": 284.1}
{"bond": "C-Br", "radicals_formed": "NC(=O)[CH]CBr + [Br]", "bond_dissociation_enthalpy_kj_per_mol": 259.3}

## C#Cc1ccc2ccc(C(C)=O)cc2n1

{"bond": "C-H", "radicals_formed": "[C]#Cc1ccc2ccc(C(C)=O)cc2n1 + [H]", "bond_dissociation_enthalpy_kj_per_mol": 558.6}
{"bond": "C-C", "radicals_formed": "[C]#C + CC(=O)c1ccc2cc[c]nc2c1", "bond_dissociation_enthalpy_kj_per_mol": 553.6}
{"bond": "C-H", "radicals_formed": "C#Cc1ccc2ccc(C(C)=O)[c]c2n1 + [H]", "bond_dissociation_enthalpy_kj_per_mol": 478.1}
{"bond": "C-H", "radicals_formed": "C#Cc1[c]cc2ccc(C(C)=O)cc2n1 + [H]", "bond_dissociation_enthalpy_kj_per_mol": 477.3}
{"bond": "C-H", "radicals_formed": "C#Cc1ccc2c[c]c(C(C)=O)cc2n1 + [H]", "bond_dissociation_enthalpy_kj_per_mol": 475.7}
{"bond": "C-H", "radicals_formed": "C#Cc1ccc2[c]cc(C(C)=O)cc2n1 + [H]", "bond_dissociation_enthalpy_kj_per_mol": 472.4}
{"bond": "C-H", "radicals_formed": "C#Cc1c[c]c2ccc(C(C)=O)cc2n1 + [H]", "bond_dissociation_enthalpy_kj_per_mol": 472.4}
{"bond": "C-C", "radicals_formed": "C#Cc1ccc2cc[c]cc2n1 + C[C]=O", "bond_dissociation_enthalpy_kj_per_mol": 411.1}
{"bond": "C-H", "radicals_formed": "C#Cc1ccc2ccc(C([CH2])=O)cc2n1 + [H]", "bond_dissociation_enthalpy_kj_per_mol": 404.2}
{"bond": "C-C", "radicals_formed": "C#Cc1ccc2ccc([C]=O)cc2n1 + [CH3]", "bond_dissociation_enthalpy_kj_per_mol": 358.7}

## CS(=O)(=O)c1cccc2ccc(CN)cc12

{"bond": "C-H", "radicals_formed": "CS(=O)(=O)c1[c]ccc2ccc(CN)cc12 + [H]", "bond_dissociation_enthalpy_kj_per_mol": 479.8}
{"bond": "C-H", "radicals_formed": "CS(=O)(=O)c1c[c]cc2ccc(CN)cc12 + [H]", "bond_dissociation_enthalpy_kj_per_mol": 474.4}
{"bond": "C-H", "radicals_formed": "CS(=O)(=O)c1cc[c]c2ccc(CN)cc12 + [H]", "bond_dissociation_enthalpy_kj_per_mol": 473.1}
{"bond": "C-H", "radicals_formed": "CS(=O)(=O)c1cccc2[c]cc(CN)cc12 + [H]", "bond_dissociation_enthalpy_kj_per_mol": 472.6}
{"bond": "C-H", "radicals_formed": "CS(=O)(=O)c1cccc2c[c]c(CN)cc12 + [H]", "bond_dissociation_enthalpy_kj_per_mol": 471.8}
{"bond": "C-H", "radicals_formed": "CS(=O)(=O)c1cccc2ccc(CN)[c]c12 + [H]", "bond_dissociation_enthalpy_kj_per_mol": 469.3}
{"bond": "C-H", "radicals_formed": "[CH2]S(=O)(=O)c1cccc2ccc(CN)cc12 + [H]", "bond_dissociation_enthalpy_kj_per_mol": 436.6}
{"bond": "N-H", "radicals_formed": "CS(=O)(=O)c1cccc2ccc(C[NH])cc12 + [H]", "bond_dissociation_enthalpy_kj_per_mol": 420.3}
{"bond": "C-C", "radicals_formed": "CS(=O)(=O)c1cccc2cc[c]cc12 + [CH2]N", "bond_dissociation_enthalpy_kj_per_mol": 403.1}
{"bond": "C-S", "radicals_formed": "C[S](=O)=O + NCc1ccc2ccc[c]c2c1", "bond_dissociation_enthalpy_kj_per_mol": 345.3}
{"bond": "C-H", "radicals_formed": "CS(=O)(=O)c1cccc2ccc([CH]N)cc12 + [H]", "bond_dissociation_enthalpy_kj_per_mol": 323.3}
{"bond": "C-N", "radicals_formed": "[CH2]c1ccc2cccc(S(C)(=O)=O)c2c1 + [NH2]", "bond_dissociation_enthalpy_kj_per_mol": 304.6}
{"bond": "C-S", "radicals_formed": "[CH3] + NCc1ccc2cccc([S](=O)=O)c2c1", "bond_dissociation_enthalpy_kj_per_mol": 301.4}

## CC(CC(=O)O)OC(=O)CBr

{"bond": "O-H", "radicals_formed": "CC(CC([O])=O)OC(=O)CBr + [H]", "bond_dissociation_enthalpy_kj_per_mol": 461.4}
{"bond": "C-O", "radicals_formed": "CC(C[C]=O)OC(=O)CBr + [OH]", "bond_dissociation_enthalpy_kj_per_mol": 460.0}
{"bond": "C-H", "radicals_formed": "[CH2]C(CC(=O)O)OC(=O)CBr + [H]", "bond_dissociation_enthalpy_kj_per_mol": 432.2}
{"bond": "C-H", "radicals_formed": "C[C](CC(=O)O)OC(=O)CBr + [H]", "bond_dissociation_enthalpy_kj_per_mol": 417.7}
{"bond": "C-O", "radicals_formed": "CC([O])CC(=O)O + O=[C]CBr", "bond_dissociation_enthalpy_kj_per_mol": 415.9}
{"bond": "C-H", "radicals_formed": "CC([CH]C(=O)O)OC(=O)CBr + [H]", "bond_dissociation_enthalpy_kj_per_mol": 408.1}
{"bond": "C-C", "radicals_formed": "[CH2]C(C)OC(=O)CBr + O=[C]O", "bond_dissociation_enthalpy_kj_per_mol": 392.3}
{"bond": "C-H", "radicals_formed": "CC(CC(=O)O)OC(=O)[CH]Br + [H]", "bond_dissociation_enthalpy_kj_per_mol": 391.5}
{"bond": "C-C", "radicals_formed": "[CH3] + O=C(O)C[CH]OC(=O)CBr", "bond_dissociation_enthalpy_kj_per_mol": 382.7}
{"bond": "C-O", "radicals_formed": "C[CH]CC(=O)O + [O]C(=O)CBr", "bond_dissociation_enthalpy_kj_per_mol": 382.4}
{"bond": "C-C", "radicals_formed": "CC(CC(=O)O)O[C]=O + [CH2]Br", "bond_dissociation_enthalpy_kj_per_mol": 374.8}
{"bond": "C-C", "radicals_formed": "C[CH]OC(=O)CBr + [CH2]C(=O)O", "bond_dissociation_enthalpy_kj_per_mol": 358.7}
{"bond": "C-Br", "radicals_formed": "[CH2]C(=O)OC(C)CC(=O)O + [Br]", "bond_dissociation_enthalpy_kj_per_mol": 265.4}